Electron affinities of radicals (computed, isolated molecules, 298.15 K, machine-learned potential, ±2 kJ/mol)

radical                   anion                      electron affinity (kJ/mol)
C=C(C)C([O])C=CCc1ccccc1  C=C(C)C([O-])C=CCc1ccccc1  235
C#CC(O)CC(=O)[CH]CC=C     C#CC(O)CC(=O)[CH-]CC=C     236
C#CC(O)[CH]C(=O)CCC=C     C#CC(O)[CH-]C(=O)CCC=C     247
C#CC([O])CC(=O)CCC=C      C#CC([O-])CC(=O)CCC=C      271
[C]#CC(O)CC(=O)CCC=C      [C-]#CC(O)CC(=O)CCC=C      332